Computed enthalpies of homolysis (gas phase, 298.15 K, from a machine-learned potential, ±2 kJ/mol)

CCNC1CC(Cl)C(C(N)=O)C1

bond: radicals formed | enthalpy of homolysis (kJ/mol)
N-H: CCNC1CC(Cl)C(C([NH])=O)C1 + [H] | 469
C-H: [CH2]CNC1CC(Cl)C(C(N)=O)C1 + [H] | 426
C-N: CCNC1CC(Cl)C([C]=O)C1 + [NH2] | 416
C-H: CCNC1[CH]C(C(N)=O)C(Cl)C1 + [H] | 415
C-H: CCNC1[CH]C(Cl)C(C(N)=O)C1 + [H] | 407
C-H: CCNC1C[C](Cl)C(C(N)=O)C1 + [H] | 395
N-H: CC[N]C1CC(Cl)C(C(N)=O)C1 + [H] | 393
C-H: CCN[C]1CC(Cl)C(C(N)=O)C1 + [H] | 385
C-H: C[CH]NC1CC(Cl)C(C(N)=O)C1 + [H] | 385
C-H: CCNC1C[C](C(N)=O)C(Cl)C1 + [H] | 380
C-Cl: CCNC1C[CH]C(C(N)=O)C1 + [Cl] | 354
C-C: CCNC1C[CH]C(Cl)C1 + N[C]=O | 353
C-N: [CH2]C + [NH]C1CC(Cl)C(C(N)=O)C1 | 352
C-C: [CH3] + [CH2]NC1CC(Cl)C(C(N)=O)C1 | 351
C-N: CC[NH] + NC(=O)C1C[CH]CC1Cl | 342

CCNCc1cocn1

C-H: CCNCc1[c]ocn1 + [H] | 508
C-H: CCNCc1co[c]n1 + [H] | 496
C-C: [CH2]NCC + [c]1cocn1 | 432
C-H: [CH2]CNCc1cocn1 + [H] | 426
N-H: CC[N]Cc1cocn1 + [H] | 402
C-H: C[CH]NCc1cocn1 + [H] | 386
C-N: [CH2]C + [NH]Cc1cocn1 | 349
C-C: [CH3] + [CH2]NCc1cocn1 | 347
C-H: CCN[CH]c1cocn1 + [H] | 340
C-N: CC[NH] + [CH2]c1cocn1 | 301

CCNNc1cccc(C(F)(F)C(F)F)c1

C-F: CCNNc1cccc(C(F)(F)[CH]F)c1 + [F] | 503
C-H: CCNNc1[c]c(C(F)(F)C(F)F)ccc1 + [H] | 483
C-H: CCNNc1cc[c]c(C(F)(F)C(F)F)c1 + [H] | 481
C-H: CCNNc1[c]ccc(C(F)(F)C(F)F)c1 + [H] | 474
C-H: CCNNc1c[c]cc(C(F)(F)C(F)F)c1 + [H] | 473
C-F: CCNNc1cccc([C](F)C(F)F)c1 + [F] | 460
C-C: CCNNc1c[c]ccc1 + F[C](F)C(F)F | 457
C-H: CCNNc1cccc(C(F)(F)[C](F)F)c1 + [H] | 431
C-H: [CH2]CNNc1cccc(C(F)(F)C(F)F)c1 + [H] | 427
C-H: C[CH]NNc1cccc(C(F)(F)C(F)F)c1 + [H] | 394
C-C: CCNNc1cccc([C](F)F)c1 + F[CH]F | 365
C-C: [CH3] + [CH2]NNc1cccc(C(F)(F)C(F)F)c1 | 355
C-N: CCN[NH] + FC(F)C(F)(F)c1c[c]ccc1 | 351
N-H: CC[N]Nc1cccc(C(F)(F)C(F)F)c1 + [H] | 325
N-H: CCN[N]c1cccc(C(F)(F)C(F)F)c1 + [H] | 315
C-N: [CH2]C + [NH]Nc1cccc(C(F)(F)C(F)F)c1 | 271
N-N: CC[NH] + [NH]c1cccc(C(F)(F)C(F)F)c1 | 227

CCNNc1ccsn1

C-H: CCNNc1[c]csn1 + [H] | 488
C-H: CCNNc1c[c]sn1 + [H] | 487
C-H: [CH2]CNNc1ccsn1 + [H] | 426
C-H: C[CH]NNc1ccsn1 + [H] | 396
C-N: CCN[NH] + [c]1ccsn1 | 356
C-C: [CH3] + [CH2]NNc1ccsn1 | 355
N-H: CC[N]Nc1ccsn1 + [H] | 332
N-H: CCN[N]c1ccsn1 + [H] | 303
C-N: [CH2]C + [NH]Nc1ccsn1 | 275
N-N: CC[NH] + [NH]c1ccsn1 | 231